# Computed bond dissociation enthalpies (gas phase, 298.15 K, some bonds left out, from a machine-learned potential, ±0.02 eV)

## C=CC(SC=CC(F)(F)F)C(C)(C)C

bond: radicals formed; bond dissociation enthalpy (eV)
C-H: C=CC(SC=[C]C(F)(F)F)C(C)(C)C + [H] (hydrogen atom); 4.962
C-F: C=CC(SC=C[C](F)F)C(C)(C)C + [F] (fluorine atom); 4.955
C-H: [CH]=CC(SC=CC(F)(F)F)C(C)(C)C + [H] (hydrogen atom); 4.850
C-C: [CH]=CSC(C=C)C(C)(C)C + F[C](F)F; 4.767
C-H: C=[C]C(SC=CC(F)(F)F)C(C)(C)C + [H] (hydrogen atom); 4.654
C-H: C=CC(S[C]=CC(F)(F)F)C(C)(C)C + [H] (hydrogen atom); 4.566
C-H: [CH2]C(C)(C)C(C=C)SC=CC(F)(F)F + [H] (hydrogen atom); 4.425
C-C: [CH]=C (vinyl radical) + CC(C)(C)[CH]SC=CC(F)(F)F; 4.100
C-S: C=CC([S])C(C)(C)C + [CH]=CC(F)(F)F; 3.843
C-C: C=CC(SC=CC(F)(F)F)[C](C)C + [CH3] (methyl radical); 3.724
C-H: C=C[C](SC=CC(F)(F)F)C(C)(C)C + [H] (hydrogen atom); 3.627
C-C: C=C[CH]SC=CC(F)(F)F + C[C](C)C (tert-butyl radical); 3.000
C-S: C=C[CH]C(C)(C)C + FC(F)(F)C=C[S]; 2.473

## CN(C)C1CCC(Br)CC1

C-H: CN(C)C1[CH]CC(Br)CC1 + [H] (hydrogen atom); 4.295
C-H: CN(C)C1CC[C](Br)CC1 + [H] (hydrogen atom); 4.260
C-H: CN(C)[C]1CCC(Br)CC1 + [H] (hydrogen atom); 3.997
C-H: [CH2]N(C)C1CCC(Br)CC1 + [H] (hydrogen atom); 3.967
C-N: C[N]C + BrC1CC[CH]CC1; 3.378
C-N: [CH3] (methyl radical) + C[N]C1CCC(Br)CC1; 3.331
C-Br: CN(C)C1CC[CH]CC1 + [Br] (bromine atom); 3.152

## CC(=O)c1cc2cccc([N+](=O)[O-])c2[nH]1

C-H: CC(=O)c1[c]c2cccc([N+](=O)[O-])c2[nH]1 + [H] (hydrogen atom); 5.214
C-H: CC(=O)c1cc2cc[c]c([N+](=O)[O-])c2[nH]1 + [H] (hydrogen atom); 5.020
C-H: CC(=O)c1cc2c[c]cc([N+](=O)[O-])c2[nH]1 + [H] (hydrogen atom); 4.944
C-H: CC(=O)c1cc2[c]ccc([N+](=O)[O-])c2[nH]1 + [H] (hydrogen atom); 4.930
C-C: C[C]=O (acetyl radical) + O=[N+]([O-])c1cccc2c[c][nH]c12; 4.660
N-H: CC(=O)C1=Cc2cccc([N+](=O)[O-])c2[N]1 + [H] (hydrogen atom); 4.498
C-H: [CH2]C(=O)c1cc2cccc([N+](=O)[O-])c2[nH]1 + [H] (hydrogen atom); 4.174
C-C: [CH3] (methyl radical) + O=[C]c1cc2cccc([N+](=O)[O-])c2[nH]1; 3.816
C-N: CC(=O)c1cc2ccc[c]c2[nH]1 + O=[N+][O-]; 3.309

## CSCN=CCC(N)=O

N-H: CSCN=CCC([NH])=O + [H] (hydrogen atom); 4.903
C-N: CSCN=CC[C]=O + [NH2] (amino radical); 4.363
C-H: CSCN=[C]CC(N)=O + [H] (hydrogen atom); 4.227
C-H: [CH2]SCN=CCC(N)=O + [H] (hydrogen atom); 4.103
C-C: [CH]=NCSC + [CH2]C(N)=O; 3.845
C-H: CS[CH]N=CCC(N)=O + [H] (hydrogen atom); 3.756
C-H: CSCN=C[CH]C(N)=O + [H] (hydrogen atom); 3.713
C-C: [CH2]C=NCSC + N[C]=O; 3.329
C-S: [CH3] (methyl radical) + NC(=O)CC=NC[S]; 3.230
C-N: [CH2]SC + [N]=CCC(N)=O; 3.006
C-S: C[S] + [CH2]N=CCC(N)=O; 2.655